Bond dissociation enthalpies (computed, gas phase, 298.15 K, machine-learned potential, ±2 kJ/mol)

**CC(=O)c1ccc2cccc([N+](=O)[O-])c2c1**

bond: radicals formed, bond dissociation enthalpy (kJ/mol)
C-C: [CH3] + O=[C]c1ccc2cccc([N+](=O)[O-])c2c1, 360.4
C-C: C[C]=O + O=[N+]([O-])c1cccc2cc[c]cc12, 411.7
C-H: [CH2]C(=O)c1ccc2cccc([N+](=O)[O-])c2c1 + [H], 403.9
C-H: CC(=O)c1[c]cc2cccc([N+](=O)[O-])c2c1 + [H], 476.9
C-H: CC(=O)c1c[c]c2cccc([N+](=O)[O-])c2c1 + [H], 474.1
C-H: CC(=O)c1ccc2[c]ccc([N+](=O)[O-])c2c1 + [H], 475.9
C-H: CC(=O)c1ccc2c[c]cc([N+](=O)[O-])c2c1 + [H], 476.2
C-H: CC(=O)c1ccc2cc[c]c([N+](=O)[O-])c2c1 + [H], 482.5
C-H: CC(=O)c1[c]c2c([N+](=O)[O-])cccc2cc1 + [H], 464.9
C-N: CC(=O)c1ccc2ccc[c]c2c1 + O=[N+][O-], 293.6

**O=C(O)Cc1ccc[nH]1**

C-O: O=[C]Cc1ccc[nH]1 + [OH], 459.7
C-C: O=[C]O + [CH2]c1ccc[nH]1, 330.0
C-C: [CH2]C(=O)O + [c]1ccc[nH]1, 450.3
O-H: [O]C(=O)Cc1ccc[nH]1 + [H], 462.9
C-H: O=C(O)[CH]c1ccc[nH]1 + [H], 315.7
C-H: O=C(O)Cc1[c]cc[nH]1 + [H], 499.0
C-H: O=C(O)Cc1c[c]c[nH]1 + [H], 499.6
C-H: O=C(O)Cc1cc[c][nH]1 + [H], 501.1
N-H: O=C(O)CC1=CC=C[N]1 + [H], 394.7

**FC(F)(F)c1cccc(C2CC2)c1Cl**

C-F: [F] + F[C](F)c1cccc(C2CC2)c1Cl, 502.9
C-C: F[C](F)F + Clc1[c]cccc1C1CC1, 454.8
C-C: FC(F)(F)c1ccc[c]c1Cl + [CH]1CC1, 478.6
C-Cl: FC(F)(F)c1[c]c(C2CC2)ccc1 + [Cl], 391.8
C-H: FC(F)(F)c1[c]ccc(C2CC2)c1Cl + [H], 477.7
C-H: FC(F)(F)c1c[c]cc(C2CC2)c1Cl + [H], 475.7
C-H: FC(F)(F)c1cc[c]c(C2CC2)c1Cl + [H], 470.5
C-H: FC(F)(F)c1cccc([C]2CC2)c1Cl + [H], 408.3
C-H: FC(F)(F)c1cccc(C2[CH]C2)c1Cl + [H], 457.1

**[SiH3]CC1CO1**

C-Si: [SiH3] + [CH2]C1CO1, 351.3
C-C: [CH2][SiH3] + [CH]1CO1, 391.9
Si-H: [SiH2]CC1CO1 + [H], 386.9
C-H: [SiH3][CH]C1CO1 + [H], 399.3
C-H: [SiH3]C[C]1CO1 + [H], 425.3
C-H: [SiH3]CC1[CH]O1 + [H], 433.0